**Calculated isomers (isolated molecules, 298.15 K, from a machine-learned potential, ±0.3 kcal/mol)**

C9H13N3S2:

isomer: enthalpy above the lowest of these (kcal/mol)
C=C[C@@H]1CCC[C@H](Sc2nncs2)N1: 1.8
C=C[C@@H]1CCC[C@@H](Sc2nncs2)N1: 0.0

C19H26N4:

c1cc(CCC[C@@H]2CC[C@H]2CNc2cncc3c2NCC3)c[nH]1: 1.0
c1cc(CCC[C@@H]2CC[C@@H]2CNc2cncc3c2NCC3)c[nH]1: 0.0